Calculated tautomeric equilibria (gas phase, 298.15 K, from a machine-learned potential, ±0.5 kcal/mol):

tautomer A: tautomer B, ΔH (A to B) (kcal/mol), ΔG (A to B) (kcal/mol), B at equilibrium (%)
- COC(O)=CC(O)CF: COC(=O)CC(O)CF, -26.1, -25.9, >99
- COC(O)=CC(O)CN=C(C)O: COC(=O)CC(O)CNC(C)=O, -38.2, -37.6, >99
- COC(O)=CC(O)CNC(C)=O: COC(=O)CC(O)CNC(C)=O, -27.0, -26.6, >99
- C=C(O)NCC(O)CC(=O)OC: COC(=O)CC(O)CNC(C)=O, -26.3, -26.4, >99
- C=C(O)NCC(O)C=C(O)OC: COC(=O)CC(O)CNC(C)=O, -52.6, -53.1, >99
- COC(O)=CC(O)CON=O: COC(=O)CC(O)CON=O, -25.9, -25.7, >99
- COC(O)=CC(O)CS(C)(=O)=O: COC(=O)CC(O)CS(C)(=O)=O, -25.0, -25.0, >99